# Interaction energies (calculated, isolated molecules, molecules kept rigid in the shapes that they have in contact, zero with the same shapes far apart, ±0.004 eV)

## dimethyl ether (COC) and phenol (Oc1ccccc1), O···H

distance (Å): energy (eV)
1.42: -0.110
1.62: -0.332
1.82: -0.379
2.02: -0.356
2.22: -0.309
2.52: -0.235
2.82: -0.174
3.32: -0.106
3.82: -0.067
4.82: -0.030
5.82: -0.015
7.82: -0.006

## Oc1ccon1 and acetylene (C#C), H···C

1.85: -0.116
2.05: -0.217
2.25: -0.241
2.45: -0.228
2.65: -0.200
2.95: -0.153
3.25: -0.112
3.75: -0.065
4.25: -0.038
5.25: -0.013
6.25: -0.005
8.25: -0.001

## OC(O)(S)CBr and thiophene (c1ccsc1), S···S

3.73: -0.145
3.93: -0.214
4.13: -0.231
4.33: -0.220
4.53: -0.197
4.83: -0.155
5.13: -0.117
5.63: -0.071
6.13: -0.043
7.13: -0.017
8.13: -0.007
10.13: -0.002